Bond lengths and angles (computed, gas phase, atoms numbered as in the SMILES, hydrogens last)

**COc1ccc([C@@H]2[C@H]3CCC[C@H]32)cc1**

bond	length (Å)
C1-O2	1.413
O2-C3	1.362
C3:C4	1.396
C4:C5	1.383
C5:C6	1.401
C6-C7	1.483
C7-C8	1.511
C8-C9	1.514
C9-C10	1.537
C10-C11	1.537
C11-C12	1.514
C6:C13	1.390
C13:C14	1.396
C14:C3	1.389
C12-C7	1.511
C12-C8	1.504

angle	value (degrees)
C1-O2-C3	116.7
O2-C3-C4	115.8
O2-C3-C14	124.7
C4-C3-C14	119.5
C3-C4-C5	120.3
C4-C5-C6	121.3
C5-C6-C7	122.3
C5-C6-C13	117.5
C7-C6-C13	120.1
C6-C7-C8	119.6
C6-C7-C12	119.7
C8-C7-C12	59.7
C7-C8-C9	117.4
C7-C8-C12	60.1

**CP(C)[C@H]1[C@H]2CCC[C@H]21**

bond	length (Å)
C1-P2	1.838
P2-C3	1.838
P2-C4	1.820
C4-C5	1.515
C5-C6	1.515
C6-C7	1.541
C7-C8	1.541
C8-C9	1.515
C9-C4	1.514
C9-C5	1.503

angle	value (degrees)
C1-P2-C3	99.0
C1-P2-C4	98.0
C3-P2-C4	98.1
P2-C4-C5	125.1
P2-C4-C9	125.2
C5-C4-C9	59.5
C4-C5-C6	119.6
C4-C5-C9	60.2
C6-C5-C9	108.5
C5-C6-C7	106.2
C6-C7-C8	106.2
C7-C8-C9	106.2
C8-C9-C4	119.6
C8-C9-C5	108.5

**CP(C)[C@@H]1[C@H]2CCC[C@H]21**

bond	length (Å)
C1-P2	1.837
P2-C3	1.837
P2-C4	1.812
C4-C5	1.512
C5-C6	1.514
C6-C7	1.537
C7-C8	1.537
C8-C9	1.514
C9-C4	1.512
C9-C5	1.502

angle	value (degrees)
C1-P2-C3	99.1
C1-P2-C4	99.5
C3-P2-C4	99.4
P2-C4-C5	117.5
P2-C4-C9	117.4
C5-C4-C9	59.6
C4-C5-C6	117.0
C4-C5-C9	60.2
C6-C5-C9	108.0
C5-C6-C7	104.7
C6-C7-C8	105.0
C7-C8-C9	104.7
C8-C9-C4	116.9
C8-C9-C5	108.0

**CS(=O)(=O)[C@@H]1[C@H]2CCC[C@H]21**

bond	length (Å)
C1-S2	1.766
S2=O3	1.436
S2=O4	1.433
S2-C5	1.748
C5-C6	1.509
C6-C7	1.514
C7-C8	1.538
C8-C9	1.538
C9-C10	1.514
C10-C5	1.508
C10-C6	1.500

angle	value (degrees)
C1-S2-O3	107.8
C1-S2-O4	107.7
C1-S2-C5	103.4
O3-S2-O4	120.1
O3-S2-C5	108.1
O4-S2-C5	108.6
S2-C5-C6	118.0
S2-C5-C10	116.1
C6-C5-C10	59.6
C5-C6-C7	116.0
C5-C6-C10	60.2
C7-C6-C10	108.1
C6-C7-C8	104.6
C7-C8-C9	105.2

**C[S@](=O)[C@H]1[C@H]2CCC[C@H]21**

bond	length (Å)
C1-S2	1.796
S2=O3	1.483
S2-C4	1.780
C4-C5	1.504
C5-C6	1.516
C6-C7	1.542
C7-C8	1.540
C8-C9	1.516
C9-C4	1.510
C9-C5	1.508

angle	value (degrees)
C1-S2-O3	106.5
C1-S2-C4	95.3
O3-S2-C4	106.7
S2-C4-C5	122.4
S2-C4-C9	124.9
C5-C4-C9	60.0
C4-C5-C6	119.4
C4-C5-C9	60.2
C6-C5-C9	108.5
C5-C6-C7	106.3
C6-C7-C8	106.2
C7-C8-C9	106.2
C8-C9-C4	120.2
C8-C9-C5	108.3

**C[S@](=O)[C@@H]1[C@H]2CCC[C@H]21**

bond	length (Å)
C1-S2	1.796
S2=O3	1.484
S2-C4	1.785
C4-C5	1.501
C5-C6	1.514
C6-C7	1.538
C7-C8	1.538
C8-C9	1.514
C9-C4	1.502
C9-C5	1.507

angle	value (degrees)
C1-S2-O3	106.4
C1-S2-C4	96.2
O3-S2-C4	106.8
S2-C4-C5	116.1
S2-C4-C9	117.8
C5-C4-C9	60.2
C4-C5-C6	116.5
C4-C5-C9	59.9
C6-C5-C9	108.0
C5-C6-C7	104.6
C6-C7-C8	105.3
C7-C8-C9	104.6
C8-C9-C4	116.5
C8-C9-C5	108.0